Calculated positions (pm), displacements from the relaxed shape (pm), forces (nN, ±0.014) and work on the way back, half of force times distance (zJ), distorted molecules. Atoms in the order of the SMILES, hydrogens last

## CC(C)/C=C/OCOC(F)(F)F

23
positions, displacements, forces, work
C -230.5 -115.9 73.3 0.0 0.0 0.0 -0.003 0.021 -0.006 0
C -108.8 -164.5 -5.1 0.0 0.0 0.0 -0.050 -0.015 0.022 0
C -150.5 -214.2 -143.3 0.0 0.0 0.0 -0.053 -0.001 -0.016 0
C -7.1 -54.8 -17.0 0.0 0.0 0.0 0.078 0.047 0.012 0
C 116.0 -66.6 32.1 0.0 0.0 0.0 -0.190 -0.196 0.009 0
O 218.4 24.7 25.3 0.0 0.0 0.0 0.029 0.340 -0.063 0
C 199.6 134.1 -57.1 0.0 0.0 0.0 0.625 -0.463 -0.164 0
O 106.1 229.0 -5.5 0.0 0.0 0.0 -1.142 2.243 1.600 0
C 146.6 303.3 99.1 0.0 0.0 0.0 -1.798 1.980 0.266 0
F 30.9 428.3 122.7 -26.7 28.9 5.5 5.875 -6.348 -1.201 173
F 265.9 360.1 78.2 0.0 0.0 0.0 -2.252 0.453 0.479 0
F 155.9 233.6 211.9 0.0 0.0 0.0 -1.126 1.860 -1.017 0
H -277.5 -31.7 22.1 0.0 0.0 0.0 0.004 -0.009 0.010 0
H -304.8 -195.1 82.6 0.0 0.0 0.0 0.012 -0.002 -0.010 0
H -202.4 -82.9 173.2 0.0 0.0 0.0 0.001 0.001 0.000 0
H -63.3 -247.6 49.5 0.0 0.0 0.0 0.018 -0.001 -0.003 0
H -65.1 -253.0 -198.6 0.0 0.0 0.0 0.009 -0.004 -0.011 0
H -194.2 -132.7 -201.3 0.0 0.0 0.0 0.010 -0.028 0.013 0
H -225.3 -293.2 -135.1 0.0 0.0 0.0 0.040 0.039 0.002 0
H -39.5 36.5 -65.7 0.0 0.0 0.0 -0.007 0.002 0.000 0
H 148.8 -154.6 85.4 0.0 0.0 0.0 0.018 0.009 -0.006 0
H 296.7 181.1 -68.9 0.0 0.0 0.0 -0.034 0.005 0.006 0
H 156.8 105.1 -152.8 0.0 0.0 0.0 -0.062 0.063 0.075 0

Sum of the work: 173 zJ. Energy above the relaxed shape: 256 zJ

## C=CCC(=S)C(C)=O

16
positions, displacements, forces, work
C -28.4 -0.6 282.5 -3.7 1.7 -5.4 3.632 -3.485 6.269 27
C -11.4 52.0 160.4 15.0 -2.9 -7.3 -24.746 2.069 13.910 239
C 69.8 65.3 68.6 -24.0 6.1 -8.7 24.025 12.051 2.924 264
C 95.7 -0.3 -34.9 22.9 27.9 8.5 -3.406 -17.748 -20.079 372
S 153.6 -157.7 -62.0 4.6 11.9 3.6 0.621 3.004 1.246 -22
C -40.7 22.3 -146.3 -13.7 -2.4 -1.3 9.612 -4.745 2.554 62
C -74.8 -59.9 -255.7 -8.6 1.1 6.0 7.000 -2.328 -5.924 49
O -79.1 126.9 -126.1 -7.1 -9.2 2.2 -6.595 11.042 1.451 26
H 83.5 -54.8 334.3 18.4 -6.3 7.4 -5.470 2.505 -2.564 68
H -125.0 -10.3 371.9 -12.1 -6.4 21.6 4.689 1.086 -5.769 94
H -118.2 110.8 116.4 -1.3 10.1 -13.5 3.417 -2.625 2.508 32
H 179.2 14.6 128.4 -2.8 -10.0 -2.1 -2.561 2.449 -1.123 7
H 113.0 175.3 38.0 3.8 13.7 -4.9 -2.441 -2.510 1.618 26
H 24.2 -90.0 -321.7 2.8 -2.4 -1.1 -3.650 0.853 3.277 8
H -133.8 -14.2 -325.3 3.7 -7.9 -3.0 -2.288 3.665 -2.518 15
H -130.3 -143.2 -244.2 -20.4 11.2 -17.6 -1.840 -5.285 2.226 30

Sum of the work: 1298 zJ. Energy above the relaxed shape: 1461 zJ

## CP(C)C[C@H](CC=O)c1ccc(N)cc1

33
positions, displacements, forces, work
C 31.0 54.9 -380.6 -1.7 -2.2 1.9 2.072 4.076 -1.907 8
P -32.7 91.9 -219.0 2.3 1.7 -4.1 -1.831 -0.875 2.468 8
C -134.0 -68.1 -192.8 -4.3 -2.1 0.9 2.714 1.226 -0.745 7
C 118.5 53.7 -121.1 -0.5 -0.4 -2.2 0.361 0.312 1.400 2
C 114.0 96.5 30.2 2.4 1.6 1.3 -1.831 -3.235 -0.739 5
C 247.3 72.2 97.4 1.4 -1.1 -0.7 -0.877 0.767 0.685 1
C 352.8 169.6 55.5 -1.4 0.8 -0.5 1.151 -0.382 0.120 1
O 334.4 260.0 -22.8 -4.6 -1.6 -3.1 0.560 -0.322 0.612 2
C -1.5 21.1 103.6 -1.7 -1.4 3.0 2.869 1.323 -2.106 7
C 6.4 -115.9 126.6 -0.9 -1.5 -0.5 0.070 0.211 0.059 0
C -100.5 -180.9 185.0 -2.4 1.3 -1.5 1.217 -2.873 0.012 3
C -216.9 -114.7 219.9 -1.6 -0.2 -1.4 0.349 -1.217 0.573 1
N -317.1 -182.0 289.7 2.3 -0.7 3.3 -3.208 1.936 -0.046 4
C -221.9 19.0 195.7 1.1 -3.4 -0.3 -0.495 3.078 -0.942 5
C -116.7 88.9 134.3 -0.1 -0.4 -2.3 -0.817 -3.894 1.815 1
H 103.5 141.2 -410.4 1.5 5.0 0.0 -1.906 -2.368 0.686 7
H -49.5 56.0 -452.2 -0.8 -0.2 2.8 -0.387 -0.128 -0.516 1
H 84.5 -35.6 -385.1 -0.1 3.3 1.9 1.034 -1.993 -0.231 4
H -210.4 -66.5 -268.1 -0.1 1.1 -1.0 -0.844 -0.218 -0.438 0
H -175.1 -70.6 -93.8 -1.4 0.1 0.4 -0.456 -0.065 0.659 0
H -66.5 -153.9 -209.1 0.0 -0.3 -0.3 -0.568 0.334 0.147 0
H 198.9 111.8 -166.3 0.3 0.8 1.0 0.129 -0.084 -0.258 0
H 143.9 -53.2 -128.9 0.1 -0.8 -1.4 -0.063 0.277 0.017 0
H 91.6 200.0 33.9 1.9 -1.9 1.8 -0.321 1.695 0.017 2
H 234.6 86.9 206.3 -1.5 3.1 -0.4 0.326 -0.378 -0.409 1
H 280.7 -29.7 81.1 -3.0 -1.5 -0.9 0.459 -0.293 0.150 1
H 453.2 150.2 105.4 0.0 0.1 4.0 -1.019 0.708 -0.840 2
H 96.1 -170.7 98.1 0.1 -0.5 -1.7 -0.426 0.071 0.214 0
H -91.3 -289.4 205.1 -1.3 -1.1 -1.1 -0.247 1.172 -0.199 0
H -411.6 -137.6 277.1 -2.2 0.3 2.2 2.413 -0.997 0.423 2
H -325.6 -278.5 267.0 -1.7 1.4 0.6 0.207 -0.975 -0.262 1
H -309.9 76.2 220.1 2.7 -0.5 -2.7 -0.402 -0.064 0.264 1
H -126.1 190.4 118.6 -0.8 -4.8 2.0 -0.231 3.179 -0.679 8

Sum of the work: 85 zJ. Energy above the relaxed shape: 87 zJ

## C/C(=N/O)c1ccc(C#N)cc1

20
positions, displacements, forces, work
C 200.0 3.0 226.2 14.4 -14.3 11.0 -13.498 1.002 -5.256 133
C 182.9 19.1 68.8 14.8 -6.5 2.1 -1.598 0.956 4.183 11
N 287.7 42.2 3.8 13.3 -8.6 4.2 -1.627 -0.625 -3.271 15
O 238.0 49.2 -145.2 -13.9 -5.6 -6.5 8.925 1.235 2.292 73
C 44.3 23.3 17.6 11.5 18.2 8.2 -0.241 -4.673 -0.805 47
C -22.9 -87.6 55.8 21.7 15.3 3.1 -8.152 -5.825 1.498 131
C -174.6 -124.5 -1.1 -2.2 -1.5 -3.9 4.889 2.957 2.502 12
C -233.5 -27.4 -74.9 -8.6 5.9 15.2 6.125 2.813 -4.083 49
C -351.0 -41.1 -154.3 6.4 12.0 -12.6 6.496 0.953 5.149 6
N -452.1 -75.0 -187.6 12.0 -5.4 -4.1 -8.056 -2.017 -3.757 35
C -133.3 84.8 -132.3 15.9 8.9 0.6 -8.397 -15.824 9.402 134
C -17.9 91.1 -91.8 3.0 -3.1 -8.1 16.386 10.559 2.110 0
H 121.6 94.9 254.3 0.7 5.7 -10.9 2.624 -4.740 0.386 15
H 180.4 -99.7 259.6 21.3 -17.9 7.5 0.161 1.344 0.375 9
H 284.1 45.0 234.8 -5.1 7.3 -6.1 11.118 3.670 2.781 23
H 341.0 64.1 -160.1 0.6 -5.7 12.4 -5.252 -0.613 -1.705 10
H -0.2 -169.3 136.3 4.3 3.3 11.4 0.461 3.205 -2.582 8
H -226.6 -213.3 32.8 5.0 -6.1 -2.7 0.472 -0.048 0.017 -1
H -182.3 138.2 -184.9 8.7 -6.9 19.5 -8.380 11.415 -11.352 187
H 43.5 199.8 -135.9 5.4 21.8 -18.4 -2.455 -5.741 2.119 89

Sum of the work: 987 zJ. Energy above the relaxed shape: 1068 zJ